**Computed bond dissociation enthalpies (isolated molecules, 298.15 K, some bonds left out, from a machine-learned potential, ±0.5 kcal/mol)**

**CC#Cc1cc(S)no1**

bond,radicals formed,bond dissociation enthalpy (kcal/mol)
C-C,methyl radical ([CH3]) + [C]#Cc1cc(S)no1,125.7
C-C,[C]#CC + Sc1c[c]on1,145.0
C-S,CC#Cc1c[c]no1 + sulfanyl radical ([SH]),91.7
C-H,[CH2]C#Cc1cc(S)no1 + hydrogen atom ([H]),88.8
C-H,CC#Cc1[c]c(S)no1 + hydrogen atom ([H]),122.2
S-H,CC#Cc1cc([S])no1 + hydrogen atom ([H]),84.3

**CCOc1ccc(SCc2ccccc2C)c2c1CCC2(N)SC**

bond,radicals formed,bond dissociation enthalpy (kcal/mol)
C-C,methyl radical ([CH3]) + [CH2]Oc1ccc(SCc2ccccc2C)c2c1CCC2(N)SC,87.8
C-O,ethyl radical ([CH2]C) + CSC1(N)CCc2c([O])ccc(SCc3ccccc3C)c21,63.7
C-O,CC[O] + CSC1(N)CCc2[c]ccc(SCc3ccccc3C)c21,100.7
C-S,CCOc1cc[c]c2c1CCC2(N)SC + Cc1ccccc1C[S],89.2
C-S,CCOc1ccc([S])c2c1CCC2(N)SC + [CH2]c1ccccc1C,53.9
C-C,[CH2]Sc1ccc(OCC)c2c1C(N)(SC)CC2 + Cc1[c]cccc1,97.0
C-C,CCOc1ccc(SCc2[c]cccc2)c2c1CCC2(N)SC + methyl radical ([CH3]),102.3
C-N,CCOc1ccc(SCc2ccccc2C)c2c1CC[C]2SC + amino radical ([NH2]),70.8
C-S,CCOc1ccc(SCc2ccccc2C)c2c1CC[C]2N + C[S],53.5
C-S,CCOc1ccc(SCc2ccccc2C)c2c1CCC2(N)[S] + methyl radical ([CH3]),72.1
C-H,[CH2]COc1ccc(SCc2ccccc2C)c2c1CCC2(N)SC + hydrogen atom ([H]),101.8
C-H,C[CH]Oc1ccc(SCc2ccccc2C)c2c1CCC2(N)SC + hydrogen atom ([H]),93.6
C-H,CCOc1[c]cc(SCc2ccccc2C)c2c1CCC2(N)SC + hydrogen atom ([H]),111.7
C-H,CCOc1c[c]c(SCc2ccccc2C)c2c1CCC2(N)SC + hydrogen atom ([H]),111.1
C-H,CCOc1ccc(S[CH]c2ccccc2C)c2c1CCC2(N)SC + hydrogen atom ([H]),87.3
C-H,CCOc1ccc(SCc2[c]cccc2C)c2c1CCC2(N)SC + hydrogen atom ([H]),112.4
C-H,CCOc1ccc(SCc2c[c]ccc2C)c2c1CCC2(N)SC + hydrogen atom ([H]),110.5
C-H,CCOc1ccc(SCc2cc[c]cc2C)c2c1CCC2(N)SC + hydrogen atom ([H]),111.0
C-H,CCOc1ccc(SCc2ccc[c]c2C)c2c1CCC2(N)SC + hydrogen atom ([H]),111.2
C-H,[CH2]c1ccccc1CSc1ccc(OCC)c2c1C(N)(SC)CC2 + hydrogen atom ([H]),87.1
C-H,CCOc1ccc(SCc2ccccc2C)c2c1[CH]CC2(N)SC + hydrogen atom ([H]),88.2
C-H,CCOc1ccc(SCc2ccccc2C)c2c1C[CH]C2(N)SC + hydrogen atom ([H]),95.5
N-H,CCOc1ccc(SCc2ccccc2C)c2c1CCC2([NH])SC + hydrogen atom ([H]),99.9
C-H,[CH2]SC1(N)CCc2c(OCC)ccc(SCc3ccccc3C)c21 + hydrogen atom ([H]),92.0

**CN(C)C1C=N1**

bond,radicals formed,bond dissociation enthalpy (kcal/mol)
C-N,C[N]C + [CH]1C=N1,87.1
C-H,[CH2]N(C)C1C=N1 + hydrogen atom ([H]),92.6
C-H,CN(C)[C]1C=N1 + hydrogen atom ([H]),100.0
C-H,CN(C)C1[C]=N1 + hydrogen atom ([H]),89.3

**COc1cscn1**

bond,radicals formed,bond dissociation enthalpy (kcal/mol)
C-O,methyl radical ([CH3]) + [O]c1cscn1,62.1
C-O,methoxy radical (C[O]) + [c]1cscn1,104.8
C-H,[CH2]Oc1cscn1 + hydrogen atom ([H]),98.2
C-H,COc1[c]scn1 + hydrogen atom ([H]),119.9
C-H,COc1cs[c]n1 + hydrogen atom ([H]),112.2

**C=CCOC(=O)c1ccccc1**

bond,radicals formed,bond dissociation enthalpy (kcal/mol)
C-C,vinyl radical ([CH]=C) + [CH2]OC(=O)c1ccccc1,99.2
C-O,allyl radical ([CH2]C=C) + [O]C(=O)c1ccccc1,73.9
C-O,C=CC[O] + O=[C]c1ccccc1,100.4
C-C,C=CCO[C]=O + phenyl radical ([c]1ccccc1),107.5
C-H,[CH]=CCOC(=O)c1ccccc1 + hydrogen atom ([H]),111.8
C-H,C=[C]COC(=O)c1ccccc1 + hydrogen atom ([H]),109.6
C-H,C=C[CH]OC(=O)c1ccccc1 + hydrogen atom ([H]),83.1
C-H,C=CCOC(=O)c1[c]cccc1 + hydrogen atom ([H]),113.5
C-H,C=CCOC(=O)c1c[c]ccc1 + hydrogen atom ([H]),112.9
C-H,C=CCOC(=O)c1cc[c]cc1 + hydrogen atom ([H]),112.8

**C=CC1CCN(NC(C)=O)C1**

bond,radicals formed,bond dissociation enthalpy (kcal/mol)
C-C,vinyl radical ([CH]=C) + CC(=O)NN1C[CH]CC1,98.3
N-N,C=CC1CC[N]C1 + CC([NH])=O,68.7
C-N,C=CC1CCN([NH])C1 + acetyl radical (C[C]=O),75.1
C-C,C=CC1CCN(N[C]=O)C1 + methyl radical ([CH3]),87.7
C-H,[CH]=CC1CCN(NC(C)=O)C1 + hydrogen atom ([H]),111.6
C-H,C=[C]C1CCN(NC(C)=O)C1 + hydrogen atom ([H]),108.4
C-H,C=C[C]1CCN(NC(C)=O)C1 + hydrogen atom ([H]),82.5
C-H,C=CC1[CH]CN(NC(C)=O)C1 + hydrogen atom ([H]),98.3
C-H,C=CC1C[CH]N(NC(C)=O)C1 + hydrogen atom ([H]),93.2
N-H,C=CC1CCN([N]C(C)=O)C1 + hydrogen atom ([H]),80.7
C-H,[CH2]C(=O)NN1CCC(C=C)C1 + hydrogen atom ([H]),98.5
C-H,C=CC1[CH]N(NC(C)=O)CC1 + hydrogen atom ([H]),92.2